Computed conformers (gas phase, atoms numbered as in the SMILES, hydrogens last, ±0.4 kJ/mol)

CCCSSCOC(C)=O

conformer: shape | relative energy (kJ/mol)
- 1: C1-C2-C3-S4 179°; C2-C3-S4-S5 -66°; C3-S4-S5-C6 -87°; S4-S5-C6-O7 73°; S5-C6-O7-C8 81° | 0.00
- 2: C1-C2-C3-S4 65°; C2-C3-S4-S5 62°; C3-S4-S5-C6 84°; S4-S5-C6-O7 -76°; S5-C6-O7-C8 -80° | 0.07
- 3: C1-C2-C3-S4 179°; C2-C3-S4-S5 180°; C3-S4-S5-C6 77°; S4-S5-C6-O7 53°; S5-C6-O7-C8 -102° | 2.99
- 4: C1-C2-C3-S4 65°; C2-C3-S4-S5 65°; C3-S4-S5-C6 88°; S4-S5-C6-O7 -73°; S5-C6-O7-C8 -177° | 5.01
- 5: C1-C2-C3-S4 62°; C2-C3-S4-S5 70°; C3-S4-S5-C6 -101°; S4-S5-C6-O7 80°; S5-C6-O7-C8 -180° | 5.24

COc1nnsc1/N=N/[C@H]1NCC[C@H]2CCC[C@H]21

- 1: C1-O2-C3-N4 -1°; S6-C7-N8-N9 -1°; N8-N9-C10-N11 -21°; N9 on C10 equatorial; C15 on C14 equatorial; C17 on C18 axial | 0.00
- 2: C1-O2-C3-N4 0°; S6-C7-N8-N9 -4°; N8-N9-C10-N11 122°; N9 on C10 equatorial; C15 on C14 equatorial; C17 on C18 axial | 1.80
- 3: C1-O2-C3-N4 0°; S6-C7-N8-N9 -1°; N8-N9-C10-N11 141°; N9 on C10 equatorial; C15 on C14 equatorial; C17 on C18 axial | 3.00